## Computed vibrations of COCC(C)(C)C(F)(F)F, C6H11F3O (gas phase, harmonic)

Harmonic vibrations (cm^-1): 60, 83, 100, 137, 209, 238, 246, 248, 269, 324, 340, 347, 350, 443, 476, 585, 586, 665, 771, 877, 963, 981, 1003, 1022, 1050, 1158, 1168, 1177, 1191, 1198, 1240, 1241, 1290, 1328, 1355, 1407, 1419, 1439, 1483, 1496, 1500, 1502, 1512, 1517, 1526, 1536, 2990, 3000, 3034, 3054, 3056, 3056, 3132, 3134, 3145, 3148, 3150
Zero-point energy: 4.647 eV
Entropy at 298.15 K (vibrations below 60 cm^-1 counted as 60): 432.8 J/(mol K)
Rotational constants (GHz): 2.184, 0.839, 0.799